Calculated electron affinities of radicals (isolated molecules, 298.15 K, ±0.02 eV):

{"radical": "O=C([CH]c1cccs1)NC[SiH3]", "anion": "O=C([CH-]c1cccs1)NC[SiH3]", "electron_affinity_ev": 1.905}
{"radical": "O=C(Cc1cccs1)[N]C[SiH3]", "anion": "O=C(Cc1cccs1)[N-]C[SiH3]", "electron_affinity_ev": 2.922}
{"radical": "[O]C(=O)CC(=O)NCCO", "anion": "O=C([O-])CC(=O)NCCO", "electron_affinity_ev": 4.361}
{"radical": "O=C(O)[CH]C(=O)NCCO", "anion": "O=C(O)[CH-]C(=O)NCCO", "electron_affinity_ev": 3.210}
{"radical": "O=C(O)CC(=O)[N]CCO", "anion": "O=C(O)CC(=O)[N-]CCO", "electron_affinity_ev": 3.949}
{"radical": "[O]CCNC(=O)CC(=O)O", "anion": "O=C(O)CC(=O)NCC[O-]", "electron_affinity_ev": 3.024}
{"radical": "[O]C(=O)CC(=O)NCCc1ccccc1", "anion": "O=C([O-])CC(=O)NCCc1ccccc1", "electron_affinity_ev": 4.128}
{"radical": "O=C(O)[CH]C(=O)NCCc1ccccc1", "anion": "O=C(O)[CH-]C(=O)NCCc1ccccc1", "electron_affinity_ev": 2.956}
{"radical": "O=C(O)CC(=O)[N]CCc1ccccc1", "anion": "O=C(O)CC(=O)[N-]CCc1ccccc1", "electron_affinity_ev": 3.847}
{"radical": "[O]C(=O)CC(=O)NCCl", "anion": "O=C([O-])CC(=O)NCCl", "electron_affinity_ev": 4.360}
{"radical": "O=C(O)[CH]C(=O)NCCl", "anion": "O=C(O)[CH-]C(=O)NCCl", "electron_affinity_ev": 3.198}
{"radical": "O=C(O)CC(=O)[N]CCl", "anion": "O=C(O)CC(=O)[N-]CCl", "electron_affinity_ev": 4.152}
{"radical": "[O]C(=O)CC(=O)NC[N+](=O)[O-]", "anion": "O=C([O-])CC(=O)NC[N+](=O)[O-]", "electron_affinity_ev": 4.492}
{"radical": "O=C(O)[CH]C(=O)NC[N+](=O)[O-]", "anion": "O=C(O)[CH-]C(=O)NC[N+](=O)[O-]", "electron_affinity_ev": 3.332}
{"radical": "O=C(O)CC(=O)[N]C[N+](=O)[O-]", "anion": "O=C(O)CC(=O)[N-]C[N+](=O)[O-]", "electron_affinity_ev": 4.344}
{"radical": "[O]C(=O)CCNC(=O)C[N+](=O)[O-]", "anion": "O=C([O-])CCNC(=O)C[N+](=O)[O-]", "electron_affinity_ev": 4.234}
{"radical": "O=C(O)[CH]CNC(=O)C[N+](=O)[O-]", "anion": "O=C(O)[CH-]CNC(=O)C[N+](=O)[O-]", "electron_affinity_ev": 2.637}
{"radical": "O=C(O)CC[N]C(=O)C[N+](=O)[O-]", "anion": "O=C(O)CC[N-]C(=O)C[N+](=O)[O-]", "electron_affinity_ev": 4.123}